**Tautomers, calculated (gas phase, 298.15 K, machine-learned potential, ±2 kJ/mol)**

tautomer A: tautomer B, ΔH (A to B) (kJ/mol), ΔG (A to B) (kJ/mol)
C=C(O)OC(O)Cc1ccncc1: CC(=O)OC(O)Cc1ccncc1, -117, -120